Calculated positions (Å) and forces (eV/Å, ±0.009), distorted molecules. Atoms in the order of the SMILES, hydrogens last

C(=CC1CCC1)=CC1CCC1

Energy above the relaxed shape: 1.936 eV

atom,x (Å),y (Å),z (Å),Fx (eV/Å),Fy (eV/Å),Fz (eV/Å)
C1,-1.022,-0.374,1.347,1.109,-0.140,0.084
C2,-1.943,-0.381,0.466,-3.929,1.024,-0.091
C3,-1.933,-0.981,-0.885,-4.310,0.327,0.665
C4,-2.013,-0.023,-2.122,1.484,-0.425,0.960
C5,-1.110,-1.088,-2.798,1.929,1.902,-0.451
C6,-0.783,-1.639,-1.415,4.138,-0.527,-0.340
C7,0.053,-0.381,2.060,-0.894,-3.633,2.338
C8,1.095,0.550,2.055,2.819,3.319,-1.446
C9,2.536,0.165,1.423,-2.502,5.835,2.484
C10,2.557,1.716,0.935,0.613,-2.093,-1.056
C11,1.052,1.793,1.099,0.712,-6.170,-4.476
H12,-2.945,0.103,0.787,1.548,-0.703,-0.677
H13,-2.808,-1.688,-0.993,0.549,0.692,0.347
H14,-2.969,0.190,-2.553,-0.360,0.305,-0.130
H15,-1.414,0.852,-1.846,-0.386,0.146,-0.410
H16,-0.277,-0.739,-3.468,-0.683,-0.193,0.790
H17,-1.683,-1.726,-3.372,-1.249,-1.587,-1.021
H18,0.146,-1.178,-0.949,-0.801,-0.428,-0.839
H19,-0.674,-2.706,-1.305,-0.089,-0.352,0.088
H20,0.198,-1.243,2.804,-0.354,1.094,-1.071
H21,1.279,1.023,2.991,0.186,-0.182,1.254
H22,3.250,-0.095,2.109,1.749,-1.000,1.382
H23,2.363,-0.431,0.661,-0.341,-2.997,-3.601
H24,2.995,1.807,-0.074,-0.356,0.267,0.409
H25,3.081,2.371,1.594,0.427,0.277,0.652
H26,0.512,1.449,0.053,1.289,0.731,2.382
H27,0.657,2.656,1.313,-2.299,4.511,1.775

CC(C)(C)[C@H](NCCO)C(=O)O

Energy above the relaxed shape: 0.463 eV

atom,x (Å),y (Å),z (Å),Fx (eV/Å),Fy (eV/Å),Fz (eV/Å)
C1,0.993,-0.501,2.634,-0.466,-0.657,-0.540
C2,0.795,-0.617,1.120,-0.766,-1.277,-0.039
C3,2.141,-0.590,0.418,1.526,-0.359,1.518
C4,0.093,-2.032,0.825,0.463,1.389,2.546
C5,-0.147,0.509,0.622,0.247,-1.245,-1.070
N6,-0.389,0.345,-0.817,-0.409,2.238,-0.079
C7,-1.656,0.975,-1.272,0.241,0.250,2.642
C8,-1.885,0.742,-2.690,-1.638,-1.932,-1.298
O9,-1.936,-0.718,-2.889,0.227,0.952,1.006
C10,0.452,1.859,0.879,1.088,0.729,-1.306
O11,0.434,2.422,1.928,-0.146,0.298,0.557
O12,1.124,2.376,-0.206,-0.670,-0.386,0.859
H13,0.036,-0.551,3.145,-0.123,-0.063,0.085
H14,1.613,-1.326,2.976,0.073,0.018,0.064
H15,1.438,0.429,2.889,0.503,0.714,0.282
H16,2.752,-1.474,0.795,-0.594,1.161,-0.278
H17,2.701,0.357,0.646,-0.436,-0.910,-0.210
H18,2.105,-0.723,-0.637,-0.300,0.090,-0.928
H19,-0.914,-2.070,1.305,0.641,0.076,-0.570
H20,0.061,-2.228,-0.201,-0.281,-0.407,-1.519
H21,0.705,-2.809,1.308,-0.164,0.241,-0.201
H22,-1.055,0.436,1.188,-0.671,0.020,0.432
H23,-0.377,-0.580,-1.153,0.011,-1.209,-0.040
H24,-2.483,0.549,-0.660,0.164,0.255,-0.450
H25,-1.632,2.070,-1.039,0.096,-0.798,-0.307
H26,-2.861,1.139,-3.021,0.501,0.155,0.220
H27,-1.098,1.124,-3.279,0.893,0.626,-0.725
H28,-2.048,-0.906,-3.811,-0.049,0.044,-0.565
H29,0.919,1.734,-0.914,0.041,-0.011,-0.090